Computed forces (eV/Å, ±0.009) and positions (Å), a distorted molecule. Atoms in the order of the SMILES, hydrogens last

## C#CC/C=C\N[C@H](C=C)P(C)C

Energy above the relaxed shape: 8.15 eV

atom	Fx (eV/Å)	Fy (eV/Å)	Fz (eV/Å)	x (Å)	y (Å)	z (Å)
C1	-4.02	-5.09	3.52	0.44	2.58	1.52
C2	7.98	7.32	-5.25	-0.34	1.71	2.12
C3	-4.65	-4.85	-1.10	-1.38	0.96	2.51
C4	3.10	6.24	-13.16	-1.30	-0.61	2.60
C5	-2.66	3.23	2.00	-0.60	-1.08	1.43
N6	-1.57	-1.10	2.36	-0.31	-0.46	0.21
C7	3.22	-4.72	-0.18	0.39	-1.24	-0.70
C8	-5.58	8.30	13.38	1.92	-1.44	-0.38
C9	-10.09	-2.27	-4.71	2.67	-0.72	0.73
P10	-2.15	2.78	3.08	0.30	-0.84	-2.57
C11	1.48	-0.99	-3.30	0.44	1.12	-2.18
C12	2.40	-0.73	-9.51	-1.57	-0.81	-2.36
H13	-0.04	0.18	-0.12	1.37	3.07	1.34
H14	0.72	0.54	0.53	-2.29	1.09	1.87
H15	-1.47	1.48	3.77	-1.61	1.22	3.45
H16	0.50	-5.30	8.63	-1.22	-1.10	3.36
H17	0.83	-3.38	0.13	-0.33	-2.04	1.39
H18	0.24	1.61	-0.02	-0.28	0.51	0.14
H19	0.41	2.57	-1.07	0.02	-2.40	-0.51
H20	7.77	-5.00	-9.97	2.44	-1.70	-1.04
H21	5.94	-0.08	0.22	3.63	-0.76	0.69
H22	0.70	-0.21	0.57	2.01	-0.05	1.28
H23	0.44	-0.86	0.37	0.18	1.69	-3.12
H24	-0.89	0.36	0.54	1.54	1.27	-2.06
H25	-0.22	-0.31	1.32	-0.23	1.62	-1.52
H26	0.55	-1.25	3.51	-1.85	-0.19	-3.63
H27	-1.01	-0.33	1.35	-1.89	-1.76	-2.76
H28	-1.92	1.84	3.11	-1.90	-0.15	-1.69

Bond to hydrogen, length, relaxed length, force on H away from its neighbour:
C1–H13 1.07 1.06 0.07
C3–H14 1.12 1.09 -0.83
C3–H15 1.00 1.09 4.26
C4–H16 0.91 1.08 10.13
C5–H17 1.00 1.08 3.47
N6–H18 0.97 1.01 1.61
C7–H19 1.23 1.10 -2.71
C8–H20 0.88 1.08 13.55
C9–H21 0.96 1.07 5.92
C9–H22 1.09 1.08 -0.27
C11–H23 1.13 1.09 -0.84
C11–H24 1.12 1.09 -0.77
C11–H25 1.07 1.09 0.81
C12–H26 1.44 1.09 -3.74
C12–H27 1.08 1.09 0.09
C12–H28 1.00 1.09 3.94